Conformers (computed, gas phase, atoms numbered as in the SMILES, hydrogens last, ±0.1 kcal/mol)

C[C@H]1CC[C@H](/N=C/C2(CO)CCNCC2)C1:

conformer: shape | energy above the lowest (kcal/mol)
1: C4-C5-N6-C7 117°; N6-C7-C8-C9 -11°; C7-C8-C9-O10 63°; C8-C9-O10-H29 -63°; C7 on C8 equatorial; C9 on C8 axial; hydrogen bond O10-H···N6 2.05 Å | 0.00
2: C4-C5-N6-C7 120°; N6-C7-C8-C9 11°; C7-C8-C9-O10 -63°; C8-C9-O10-H29 63°; C7 on C8 equatorial; C9 on C8 axial; hydrogen bond O10-H···N6 2.05 Å | 0.45
3: C4-C5-N6-C7 118°; N6-C7-C8-C9 132°; C7-C8-C9-O10 -57°; C8-C9-O10-H29 -63°; C7 on C8 equatorial; C9 on C8 axial | 4.88
4: C4-C5-N6-C7 117°; N6-C7-C8-C9 -9°; C7-C8-C9-O10 60°; C8-C9-O10-H29 -62°; hydrogen bond O10-H···N6 2.03 Å | 5.11
5: C4-C5-N6-C7 115°; N6-C7-C8-C9 -173°; C7-C8-C9-O10 58°; C8-C9-O10-H29 70°; C7 on C8 equatorial; C9 on C8 axial | 5.47

C[C@H]1CC[C@H](/N=C\C2(CO)CCNCC2)C1:

1: C4-C5-N6-C7 107°; N6-C7-C8-C9 66°; C7-C8-C9-O10 48°; C8-C9-O10-H29 -66°; C7 on C8 equatorial; C9 on C8 axial | 0.00
2: C4-C5-N6-C7 116°; N6-C7-C8-C9 -90°; C7-C8-C9-O10 66°; C8-C9-O10-H29 73°; C7 on C8 axial; C9 on C8 equatorial | 0.90
3: C4-C5-N6-C7 126°; N6-C7-C8-C9 -73°; C7-C8-C9-O10 -177°; C8-C9-O10-H29 -13°; hydrogen bond O10-H···N13 1.87 Å | 1.45
4: C4-C5-N6-C7 138°; N6-C7-C8-C9 -85°; C7-C8-C9-O10 71°; C8-C9-O10-H29 81°; C7 on C8 equatorial; C9 on C8 axial | 2.60

C[C@@H]1CC[C@@H](/N=C/[C@H]2CCCCCC[C@H]2Br)CC1:

1: C4-C5-N6-C7 -116°; N6-C7-C8-C9 136°; C1 on C2 equatorial; N6 on C5 equatorial | 0.00
2: C4-C5-N6-C7 -120°; N6-C7-C8-C9 12°; C1 on C2 equatorial; N6 on C5 equatorial | 0.07
3: C4-C5-N6-C7 -122°; N6-C7-C8-C9 13°; C1 on C2 equatorial; N6 on C5 equatorial | 0.58
4: C4-C5-N6-C7 -118°; N6-C7-C8-C9 -144°; C1 on C2 equatorial; N6 on C5 equatorial | 1.07
5: C4-C5-N6-C7 59°; N6-C7-C8-C9 130°; C1 on C2 equatorial; N6 on C5 equatorial | 2.78